## Conformers (computed, gas phase, atoms numbered as in the SMILES, hydrogens last, ±0.1 kcal/mol)

### Cc1n[nH]c(C(=O)OCC[C@H](CN[C@@H]2CS2)SC(N)=O)n1

| conformer | shape | ΔE (kcal/mol) |
| --- | --- | --- |
| 1 | N4-C5-C6-O7 -2°; C5-C6-O8-C9 176°; C6-O8-C9-C10 -174°; O8-C9-C10-C11 78°; C9-C10-C11-C12 -55°; hydrogen bond N13-H···O20 2.29 Å | 0.00 |
| 2 | N4-C5-C6-O7 -177°; C5-C6-O8-C9 -180°; C6-O8-C9-C10 -80°; O8-C9-C10-C11 -177°; C9-C10-C11-C12 -165° | 1.27 |
| 3 | N4-C5-C6-O7 1°; C5-C6-O8-C9 180°; C6-O8-C9-C10 -79°; O8-C9-C10-C11 168°; C9-C10-C11-C12 -60°; hydrogen bond N13-H···O7 2.25 Å | 2.43 |
| 4 | N4-C5-C6-O7 0°; C5-C6-O8-C9 180°; C6-O8-C9-C10 -175°; O8-C9-C10-C11 -172°; C9-C10-C11-C12 -56° | 4.62 |

### Cc1n[nH]c(/C=N/O)n1

| conformer | shape | ΔE (kcal/mol) |
| --- | --- | --- |
| 1 | N4-C5-C6-N7 0°; C6-N7-O8-H15 -180° | 0.00 |
| 2 | N4-C5-C6-N7 -179°; C6-N7-O8-H15 -180° | 4.49 |